## Effects of one substituent, calculated (gas phase, 298.15 K, from a machine-learned potential, ±2 kJ/mol)

### Bond dissociation enthalpy

substituent: molecule, product, bond dissociation enthalpy (kJ/mol)
isopropyl: CC(C)CO[SiH2]CCO, CC(C)CO[SiH]CCO + [H], 385.9
H: CO[SiH2]CCO, CO[SiH]CCO + [H], 387.5
acetoxy: CC(=O)OCO[SiH2]CCO, CC(=O)OCO[SiH]CCO + [H], 389.7
tert-butyl: CC(C)(C)CO[SiH2]CCO, CC(C)(C)CO[SiH]CCO + [H], 390.1
oxiranyl: OCC[SiH2]OCC1CO1, OCC[SiH]OCC1CO1 + [H], 390.2
2-oxopropyl: CC(=O)CCO[SiH2]CCO, CC(=O)CCO[SiH]CCO + [H], 390.4
4-chlorophenyl: OCC[SiH2]OCc1ccc(Cl)cc1, OCC[SiH]OCc1ccc(Cl)cc1 + [H], 391.8
formyl: O=CCO[SiH2]CCO, O=CCO[SiH]CCO + [H], 392.5
methylsulfinyl: CS(=O)CO[SiH2]CCO, CS(=O)CO[SiH]CCO + [H], 393.4

### Deprotonation enthalpy

substituent: molecule, product, deprotonation enthalpy (kJ/mol)
nitro: O=[N+]([O-])C[SiH3], O=[N+]([O-])[CH-][SiH3], 1427.3
methylsulfonyl: CS(=O)(=O)C[SiH3], CS(=O)(=O)[CH-][SiH3], 1466.7
formyl: O=CC[SiH3], O=C[CH-][SiH3], 1470.4
carboxy: O=C(O)C[SiH3], O=C(O)[CH-][SiH3], 1479.3
acetyl: CC(=O)C[SiH3], CC(=O)[CH-][SiH3], 1481.5
cyano: N#CC[SiH3], N#C[CH-][SiH3], 1485.1
methoxycarbonyl: COC(=O)C[SiH3], COC(=O)[CH-][SiH3], 1493.2
methylsulfinyl: CS(=O)C[SiH3], CS(=O)[CH-][SiH3], 1502.7
carbamoyl: NC(=O)C[SiH3], NC(=O)[CH-][SiH3], 1504.0

### Proton affinity

substituent: molecule, product, proton affinity (kJ/mol)
mercapto: N#CC(CS)c1ccc(N)cc1, [NH+]#CC(CS)c1ccc(N)cc1, 825.1
H: CC(C#N)c1ccc(N)cc1, CC(C#[NH+])c1ccc(N)cc1, 827.9
hydroxy: N#CC(CO)c1ccc(N)cc1, [NH+]#CC(CO)c1ccc(N)cc1, 830.8
propargyl: C#CCCC(C#N)c1ccc(N)cc1, C#CCCC(C#[NH+])c1ccc(N)cc1, 833.0
phenoxy: N#CC(COc1ccccc1)c1ccc(N)cc1, [NH+]#CC(COc1ccccc1)c1ccc(N)cc1, 835.3
phenyl: N#CC(Cc1ccccc1)c1ccc(N)cc1, [NH+]#CC(Cc1ccccc1)c1ccc(N)cc1, 837.5
benzyl: N#CC(CCc1ccccc1)c1ccc(N)cc1, [NH+]#CC(CCc1ccccc1)c1ccc(N)cc1, 848.7